Effects of one substituent (computed, isolated molecules, 298.15 K, machine-learned potential, ±0.6 kcal/mol)

Bond dissociation enthalpy:

substituent	molecule	product	bond dissociation enthalpy (kcal/mol)
dimethylamino	CC(=O)NCNS(=O)(=O)CN(C)C	CC(=O)NCN[S](=O)=O + [CH2]N(C)C	66.6
nitro	CC(=O)NCNS(=O)(=O)C[N+](=O)[O-]	CC(=O)NCN[S](=O)=O + [CH2][N+](=O)[O-]	67.3
acetyl	CC(=O)CS(=O)(=O)NCNC(C)=O	[CH2]C(C)=O + CC(=O)NCN[S](=O)=O	68.7
methoxycarbonyl	COC(=O)CS(=O)(=O)NCNC(C)=O	[CH2]C(=O)OC + CC(=O)NCN[S](=O)=O	69.3
acetoxy	CC(=O)NCNS(=O)(=O)COC(C)=O	CC(=O)NCN[S](=O)=O + [CH2]OC(C)=O	71.8
carbamoyl	CC(=O)NCNS(=O)(=O)CC(N)=O	CC(=O)NCN[S](=O)=O + [CH2]C(N)=O	72.9
isopropyl	CC(=O)NCNS(=O)(=O)CC(C)C	CC(=O)NCN[S](=O)=O + [CH2]C(C)C	75.5
methylsulfonyl	CC(=O)NCNS(=O)(=O)CS(C)(=O)=O	CC(=O)NCN[S](=O)=O + [CH2]S(C)(=O)=O	75.5
methyl	CCS(=O)(=O)NCNC(C)=O	[CH2]C + CC(=O)NCN[S](=O)=O	75.8
ethyl	CCCS(=O)(=O)NCNC(C)=O	[CH2]CC + CC(=O)NCN[S](=O)=O	76.0
hydroxymethyl	CC(=O)NCNS(=O)(=O)CCO	CC(=O)NCN[S](=O)=O + [CH2]CO	76.3
aminomethyl	CC(=O)NCNS(=O)(=O)CCN	CC(=O)NCN[S](=O)=O + [CH2]CN	76.4

substituent	molecule	product	bond dissociation enthalpy (kcal/mol)
phenyl	CS(=O)(=O)CCC(Cl)c1ccccc1	CS(=O)(=O)CC[CH]c1ccccc1 + [Cl]	72.7
isopropenyl	C=C(C)C(Cl)CCS(C)(=O)=O	C=C(C)[CH]CCS(C)(=O)=O + [Cl]	73.0
4-methylphenyl	Cc1ccc(C(Cl)CCS(C)(=O)=O)cc1	Cc1ccc([CH]CCS(C)(=O)=O)cc1 + [Cl]	73.3
4-fluorophenyl	CS(=O)(=O)CCC(Cl)c1ccc(F)cc1	CS(=O)(=O)CC[CH]c1ccc(F)cc1 + [Cl]	73.9
amino	CS(=O)(=O)CCC(N)Cl	CS(=O)(=O)CC[CH]N + [Cl]	82.2
fluoromethyl	CS(=O)(=O)CCC(Cl)CF	CS(=O)(=O)CC[CH]CF + [Cl]	84.3
methoxy	COC(Cl)CCS(C)(=O)=O	CO[CH]CCS(C)(=O)=O + [Cl]	84.7
H	CS(=O)(=O)CCCCl	[CH2]CCS(C)(=O)=O + [Cl]	85.3

Deprotonation enthalpy:

substituent	molecule	product	deprotonation enthalpy (kcal/mol)
acetyl	CC(=O)C(C=O)CO	CC(=O)[C-](C=O)CO	333.3
4-pyridyl	O=CC(CO)c1ccncc1	O=C[C-](CO)c1ccncc1	334.5
carboxymethyl	O=CC(CO)CC(=O)O	O=C[C-](CO)CC(=O)O	337.1
chloro	O=CC(Cl)CO	O=C[C-](Cl)CO	346.4
2-hydroxyethyl	O=CC(CO)CCO	O=C[C-](CO)CCO	348.3
fluoro	O=CC(F)CO	O=C[C-](F)CO	352.3
dimethylamino	CN(C)C(C=O)CO	CN(C)[C-](C=O)CO	354.1
methyl	CC(C=O)CO	C[C-](C=O)CO	355.3
H	O=CCCO	O=C[CH-]CO	356.3